## Acidities, computed (isolated molecules, 298.15 K, ±0.5 kcal/mol)

### COC1CCCC(N)C1

ion formed: atom, deprotonation enthalpy (kcal/mol)
COC1CCCC([NH-])C1: N, 391.8

### NCNC(=O)NC[N+](=O)[O-]

NCNC(=O)N[CH-][N+](=O)[O-]: C, 341.5
NCNC(=O)[N-]C[N+](=O)[O-]: N, 341.9
NC[N-]C(=O)NC[N+](=O)[O-]: N, 345.4

### O=C(O)c1ccc(S)o1

O=C(O)c1ccc([S-])o1: S, 321.0
O=C([O-])c1ccc(S)o1: O, 335.7

### NCc1cc(C(F)(F)F)[nH]n1

NCc1cc(C(F)(F)F)[n-]n1: N, 336.2
[NH-]Cc1cc(C(F)(F)F)[nH]n1: N, 387.4

### CCC(F)(F)c1csc(N(C)COCC(=O)OC)n1

CCC(F)(F)c1csc(N(C)CO[CH-]C(=O)OC)n1: C, 358.5

### C=CCSC=CCN

C=CCSC=CC[NH-]: N, 388.8